Computed conformers (gas phase, atoms numbered as in the SMILES, hydrogens last, from a machine-learned potential, ±0.004 eV):

**O=C(O)Cc1cc(-c2cccs2)[nH]n1**

| conformer | shape | relative energy (eV) |
| --- | --- | --- |
| 1 | O1-C2-O3-H15 -175°; O1-C2-C4-C5 149°; C2-C4-C5-C6 -136°; C6-C7-C8-C9 -151°; hydrogen bond O3-H···N14 1.85 Å | 0.000 |
| 2 | O1-C2-O3-H15 -176°; O1-C2-C4-C5 148°; C2-C4-C5-C6 -133°; C6-C7-C8-C9 31°; hydrogen bond O3-H···N14 1.86 Å | 0.000 |
| 3 | O1-C2-O3-H15 -1°; O1-C2-C4-C5 -15°; C2-C4-C5-C6 51°; C6-C7-C8-C9 -29° | 0.001 |
| 4 | O1-C2-O3-H15 176°; O1-C2-C4-C5 -152°; C2-C4-C5-C6 141°; C6-C7-C8-C9 -26°; hydrogen bond O3-H···N14 1.83 Å | 0.001 |
| 5 | O1-C2-O3-H15 0°; O1-C2-C4-C5 -10°; C2-C4-C5-C6 49°; C6-C7-C8-C9 155° | 0.006 |

**O=C(O)Cc1cc(OC(F)(F)F)[nH]n1**

| conformer | shape | relative energy (eV) |
| --- | --- | --- |
| 1 | O1-C2-O3-H15 -1°; O1-C2-C4-C5 -16°; C2-C4-C5-C6 50°; C6-C7-O8-C9 67°; C7-O8-C9-F10 176° | 0.000 |
| 2 | O1-C2-O3-H15 0°; O1-C2-C4-C5 -13°; C2-C4-C5-C6 49°; C6-C7-O8-C9 8°; C7-O8-C9-F10 60° | 0.012 |
| 3 | O1-C2-O3-H15 -1°; O1-C2-C4-C5 116°; C2-C4-C5-C6 62°; C6-C7-O8-C9 8°; C7-O8-C9-F10 59° | 0.039 |
| 4 | O1-C2-O3-H15 -176°; O1-C2-C4-C5 147°; C2-C4-C5-C6 -129°; C6-C7-O8-C9 -1°; C7-O8-C9-F10 60°; hydrogen bond O3-H···N14 1.88 Å | 0.047 |

**O=C(O)Cc1cc[nH]n1**

| conformer | shape | relative energy (eV) |
| --- | --- | --- |
| 1 | O1-C2-O3-H10 -176°; O1-C2-C4-C5 149°; C2-C4-C5-C6 -134°; hydrogen bond O3-H···N9 1.85 Å | 0.000 |
| 2 | O1-C2-O3-H10 0°; O1-C2-C4-C5 11°; C2-C4-C5-C6 -60° | 0.011 |
| 3 | O1-C2-O3-H10 -2°; O1-C2-C4-C5 109°; C2-C4-C5-C6 62° | 0.032 |